Reaction enthalpies from bond strengths, computed (isolated molecules, 298.15 K, bond dissociation enthalpies in kcal/mol, machine-learned potential, ±0.4 kcal/mol)

CCCN(C)C + F → CCF + CN(C)C
Broken: C-C in CCCN(C)C 80.2, F-H in F 136.3
Formed: C-F in CCF 113.1, C-H in CN(C)C 92.4
ΔH = 216.5 - 205.5 = 11.0 kcal/mol